**Computed heats of reaction (isolated molecules, 298.15 K, from a machine-learned potential, ±3 kJ/mol)**

reaction	type	reaction enthalpy (kJ/mol)
COC(Cl)NC(=O)OCF + hydrogen chloride (Cl) -> COCNC(=O)OCF + chlorine (ClCl)	reverse of the chlorination of a saturated carbon	128.1
COCNC(=O)O + NCO -> COCNC(=O)OCN + water (O)	reverse of the hydrolysis of the C(=O)-O bond	-14.1